Bonds broken and formed, computed (isolated molecules, 298.15 K, bond dissociation enthalpies in kJ/mol, from a machine-learned potential, ±2 kJ/mol):

O=CCCCc1ccc(F)cc1 + F -> FCCc1ccc(F)cc1 + CC=O; broken C-C in O=CCCCc1ccc(F)cc1 350.1, F-H in F 570.3; formed C-F in FCCc1ccc(F)cc1 474.1, C-H in CC=O 398.6; ΔH 920.4 - 872.7 = 47.7 kJ/mol